A distorted molecule: calculated positions (Å) and forces (eV/Å, ±0.009); atoms in the order of the SMILES, hydrogens last

## CO[C@H]1CC[C@@H](C(C)C)C1

Energy above the relaxed shape: 0.309 eV

{"atoms": ["C", "O", "C", "C", "C", "C", "C", "C", "C", "C", "H", "H", "H", "H", "H", "H", "H", "H", "H", "H", "H", "H", "H", "H", "H", "H", "H", "H"],
 "positions": [[-0.106, 3.444, 1.166], [-1.063, 2.754, 0.451], [-0.99, 1.392, 0.838], [-2.116, 0.614, 0.137], [-1.422, -0.443, -0.728], [-0.097, -0.707, -0.008], [0.944, -1.456, -0.835], [2.264, -1.593, -0.083], [0.435, -2.833, -1.245], [0.315, 0.705, 0.411], [-0.247, 3.45, 2.221], [0.904, 3.276, 0.879], [-0.3, 4.58, 0.85], [-1.105, 1.342, 1.928], [-2.757, 0.137, 0.879], [-2.732, 1.302, -0.437], [-1.205, -0.04, -1.72], [-2.029, -1.337, -0.86], [-0.304, -1.298, 0.896], [1.121, -0.868, -1.742], [2.113, -2.144, 0.848], [2.994, -2.141, -0.678], [2.693, -0.624, 0.165], [-0.481, -2.77, -1.831], [1.179, -3.364, -1.839], [0.225, -3.437, -0.358], [1.081, 0.724, 1.186], [0.703, 1.234, -0.466]],
 "forces": [[-0.985, 4.895, -1.533], [0.009, -1.031, 0.174], [-0.381, -0.409, -0.197], [0.002, -0.076, 0.05], [-0.031, -0.009, -0.003], [-0.004, -0.014, 0.017], [-0.011, -0.011, 0.019], [-0.005, -0.034, -0.02], [0.011, -0.02, 0.01], [0.032, -0.016, 0.014], [-0.085, -0.528, 1.002], [0.896, -0.684, -0.139], [0.544, -2.16, 0.739], [-0.002, 0.007, -0.048], [0.009, -0.001, -0.017], [-0.008, 0.014, -0.007], [0.005, 0.005, -0.013], [0.0, -0.002, -0.002], [0.006, 0.013, -0.017], [0.004, 0.011, -0.009], [0.002, 0.004, 0.005], [-0.012, 0.005, 0.005], [0.014, 0.025, 0.005], [0.002, 0.001, -0.013], [-0.008, 0.017, 0.011], [-0.001, 0.006, -0.014], [-0.016, -0.003, -0.017], [0.011, -0.004, -0.001]]}